Conformers (computed, isolated molecules, atoms numbered as in the SMILES, hydrogens last, ±0.4 kJ/mol):

O=C(O)COC(=S)CCF

| conformer | shape | relative energy (kJ/mol) |
| --- | --- | --- |
| 1 | O1-C2-O3-H11 0°; O1-C2-C4-O5 8°; C2-C4-O5-C6 75°; C4-O5-C6-S7 6°; O5-C6-C8-C9 82° | 0.00 |
| 2 | O1-C2-O3-H11 0°; O1-C2-C4-O5 12°; C2-C4-O5-C6 75°; C4-O5-C6-S7 2°; O5-C6-C8-C9 -48° | 2.00 |
| 3 | O1-C2-O3-H11 3°; O1-C2-C4-O5 -166°; C2-C4-O5-C6 73°; C4-O5-C6-S7 0°; O5-C6-C8-C9 -122° | 4.29 |
| 4 | O1-C2-O3-H11 0°; O1-C2-C4-O5 10°; C2-C4-O5-C6 77°; C4-O5-C6-S7 7°; O5-C6-C8-C9 76° | 4.54 |
| 5 | O1-C2-O3-H11 -2°; O1-C2-C4-O5 167°; C2-C4-O5-C6 -73°; C4-O5-C6-S7 -2°; O5-C6-C8-C9 -80° | 4.64 |

O=C(O)COC(=S)CCc1ccccc1

| conformer | shape | relative energy (kJ/mol) |
| --- | --- | --- |
| 1 | O1-C2-O3-H16 -1°; O1-C2-C4-O5 10°; C2-C4-O5-C6 75°; C4-O5-C6-S7 5°; O5-C6-C8-C9 83° | 0.00 |
| 2 | O1-C2-O3-H16 0°; O1-C2-C4-O5 12°; C2-C4-O5-C6 75°; C4-O5-C6-S7 2°; O5-C6-C8-C9 -57° | 1.50 |
| 3 | O1-C2-O3-H16 -1°; O1-C2-C4-O5 10°; C2-C4-O5-C6 73°; C4-O5-C6-S7 2°; O5-C6-C8-C9 71° | 2.30 |
| 4 | O1-C2-O3-H16 0°; O1-C2-C4-O5 2°; C2-C4-O5-C6 176°; C4-O5-C6-S7 6°; O5-C6-C8-C9 96° | 3.19 |
| 5 | O1-C2-O3-H16 0°; O1-C2-C4-O5 14°; C2-C4-O5-C6 75°; C4-O5-C6-S7 -4°; O5-C6-C8-C9 96° | 3.30 |

O=C(O)COC(=S)CO

| conformer | shape | relative energy (kJ/mol) |
| --- | --- | --- |
| 1 | O1-C2-O3-H10 0°; O1-C2-C4-O5 7°; C2-C4-O5-C6 76°; C4-O5-C6-S7 5°; O5-C6-C8-O9 -171° | 0.00 |
| 2 | O1-C2-O3-H10 3°; O1-C2-C4-O5 -169°; C2-C4-O5-C6 74°; C4-O5-C6-S7 2°; O5-C6-C8-O9 -175° | 3.13 |
| 3 | O1-C2-O3-H10 0°; O1-C2-C4-O5 -3°; C2-C4-O5-C6 178°; C4-O5-C6-S7 0°; O5-C6-C8-O9 179° | 5.79 |
| 4 | O1-C2-O3-H10 0°; O1-C2-C4-O5 -9°; C2-C4-O5-C6 -76°; C4-O5-C6-S7 -3°; O5-C6-C8-O9 30° | 9.65 |
| 5 | O1-C2-O3-H10 0°; O1-C2-C4-O5 -2°; C2-C4-O5-C6 -178°; C4-O5-C6-S7 -2°; O5-C6-C8-O9 -34° | 12.93 |

O=C(O)COC(=S)CS

| conformer | shape | relative energy (kJ/mol) |
| --- | --- | --- |
| 1 | O1-C2-O3-H10 0°; O1-C2-C4-O5 9°; C2-C4-O5-C6 77°; C4-O5-C6-S7 0°; O5-C6-C8-S9 -83° | 0.00 |
| 2 | O1-C2-O3-H10 0°; O1-C2-C4-O5 9°; C2-C4-O5-C6 78°; C4-O5-C6-S7 7°; O5-C6-C8-S9 87° | 2.03 |
| 3 | O1-C2-O3-H10 2°; O1-C2-C4-O5 -168°; C2-C4-O5-C6 74°; C4-O5-C6-S7 1°; O5-C6-C8-S9 86° | 4.41 |
| 4 | O1-C2-O3-H10 180°; O1-C2-C4-O5 172°; C2-C4-O5-C6 -81°; C4-O5-C6-S7 -7°; O5-C6-C8-S9 -75° | 5.99 |
| 5 | O1-C2-O3-H10 0°; O1-C2-C4-O5 160°; C2-C4-O5-C6 173°; C4-O5-C6-S7 -3°; O5-C6-C8-S9 -85° | 8.29 |

O=CCC(=S)OCCCl

| conformer | shape | relative energy (kJ/mol) |
| --- | --- | --- |
| 1 | O1-C2-C3-C4 2°; C2-C3-C4-S5 102°; C3-C4-O6-C7 172°; C4-O6-C7-C8 -83°; O6-C7-C8-Cl9 -176° | 0.00 |
| 2 | O1-C2-C3-C4 -1°; C2-C3-C4-S5 104°; C3-C4-O6-C7 175°; C4-O6-C7-C8 -178°; O6-C7-C8-Cl9 -67° | 0.62 |
| 3 | O1-C2-C3-C4 -132°; C2-C3-C4-S5 -68°; C3-C4-O6-C7 -179°; C4-O6-C7-C8 -178°; O6-C7-C8-Cl9 68° | 1.24 |
| 4 | O1-C2-C3-C4 1°; C2-C3-C4-S5 -103°; C3-C4-O6-C7 -177°; C4-O6-C7-C8 -84°; O6-C7-C8-Cl9 -63° | 2.70 |
| 5 | O1-C2-C3-C4 0°; C2-C3-C4-S5 103°; C3-C4-O6-C7 174°; C4-O6-C7-C8 87°; O6-C7-C8-Cl9 175° | 3.69 |

O=CCC(=S)OCCO

| conformer | shape | relative energy (kJ/mol) |
| --- | --- | --- |
| 1 | O1-C2-C3-C4 6°; C2-C3-C4-S5 108°; C3-C4-O6-C7 168°; C4-O6-C7-C8 -79°; O6-C7-C8-O9 -57°; hydrogen bond O9-H···O1 2.10 Å | 0.00 |
| 2 | O1-C2-C3-C4 -10°; C2-C3-C4-S5 -113°; C3-C4-O6-C7 -168°; C4-O6-C7-C8 139°; O6-C7-C8-O9 -67°; hydrogen bond O9-H···O1 2.10 Å | 3.72 |
| 3 | O1-C2-C3-C4 117°; C2-C3-C4-S5 92°; C3-C4-O6-C7 175°; C4-O6-C7-C8 -175°; O6-C7-C8-O9 65° | 8.90 |
| 4 | O1-C2-C3-C4 -136°; C2-C3-C4-S5 111°; C3-C4-O6-C7 179°; C4-O6-C7-C8 180°; O6-C7-C8-O9 -65° | 11.40 |
| 5 | O1-C2-C3-C4 110°; C2-C3-C4-S5 79°; C3-C4-O6-C7 173°; C4-O6-C7-C8 -89°; O6-C7-C8-O9 -64° | 11.72 |